**Computed bond dissociation enthalpy by substituent (isolated molecules, 298.15 K, machine-learned potential, ±2 kJ/mol)**

substituent,molecule,product,bond dissociation enthalpy (kJ/mol)
phenyl,ON1CCN(c2ccccc2)CC1,ON1C[CH]N(c2ccccc2)CC1 + [H],382.5
tert-butyl,CC(C)(C)N1CCN(O)CC1,CC(C)(C)N1[CH]CN(O)CC1 + [H],384.9
H,ON1CCNCC1,ON1C[CH]NCC1 + [H],387.8
acetyl,CC(=O)N1CCN(O)CC1,CC(=O)N1[CH]CN(O)CC1 + [H],389.0
aminomethyl,NCN1CCN(O)CC1,NCN1[CH]CN(O)CC1 + [H],389.1
dimethylamino,CN(C)N1CCN(O)CC1,CN(C)N1[CH]CN(O)CC1 + [H],389.6
carbamoyl,NC(=O)N1CCN(O)CC1,NC(=O)N1[CH]CN(O)CC1 + [H],390.7
cyclopropyl,ON1CCN(C2CC2)CC1,ON1C[CH]N(C2CC2)CC1 + [H],391.0
acetamido,CC(=O)NN1CCN(O)CC1,CC(=O)NN1[CH]CN(O)CC1 + [H],396.7
methylsulfonyl,CS(=O)(=O)N1CCN(O)CC1,CS(=O)(=O)N1[CH]CN(O)CC1 + [H],401.8
methoxy,CON1CCN(O)CC1,CON1[CH]CN(O)CC1 + [H],401.9
fluoro,ON1CCN(F)CC1,ON1C[CH]N(F)CC1 + [H],407.8

substituent,molecule,product,bond dissociation enthalpy (kJ/mol)
chloro,CS(=O)(=O)c1ccc(Cl)o1,CS(=O)(=O)c1[c]cc(Cl)o1 + [H],494.6
amino,CS(=O)(=O)c1ccc(N)o1,CS(=O)(=O)c1[c]cc(N)o1 + [H],507.3
methoxy,COc1ccc(S(C)(=O)=O)o1,COc1c[c]c(S(C)(=O)=O)o1 + [H],507.7
hydroxy,CS(=O)(=O)c1ccc(O)o1,CS(=O)(=O)c1[c]cc(O)o1 + [H],508.0
ethyl,CCc1ccc(S(C)(=O)=O)o1,CCc1c[c]c(S(C)(=O)=O)o1 + [H],508.0
aminomethyl,CS(=O)(=O)c1ccc(CN)o1,CS(=O)(=O)c1[c]cc(CN)o1 + [H],508.1
benzyl,CS(=O)(=O)c1ccc(Cc2ccccc2)o1,CS(=O)(=O)c1[c]cc(Cc2ccccc2)o1 + [H],508.1
acetoxy,CC(=O)Oc1ccc(S(C)(=O)=O)o1,CC(=O)Oc1c[c]c(S(C)(=O)=O)o1 + [H],508.5
methyl,Cc1ccc(S(C)(=O)=O)o1,Cc1c[c]c(S(C)(=O)=O)o1 + [H],508.5
H,2-methylsulfonylfuran (CS(=O)(=O)c1ccco1),CS(=O)(=O)c1[c]cco1 + [H],509.6
ethynyl,C#Cc1ccc(S(C)(=O)=O)o1,C#Cc1c[c]c(S(C)(=O)=O)o1 + [H],510.1
carboxy,CS(=O)(=O)c1ccc(C(=O)O)o1,CS(=O)(=O)c1[c]cc(C(=O)O)o1 + [H],511.1